**Bonds broken and formed, computed (gas phase, 298.15 K, bond dissociation enthalpies in kJ/mol, ±2 kJ/mol)**

CCCCN + hydrogen peroxide, OO -> NCO + 1-propanol, CCCO
Broken: C-C in CCCCN 342, O-O in hydrogen peroxide, OO 210
Formed: C-O in NCO 387, C-O in 1-propanol, CCCO 393
ΔH = 552 - 780 = -228 kJ/mol

CC(C)CNc1cccc(S(C)(=O)=O)c1 + water, O -> CS(=O)(=O)c1cccc(NO)c1 + isobutane, CC(C)C
Broken: N-C in CC(C)CNc1cccc(S(C)(=O)=O)c1 319, O-H in water, O 496
Formed: N-O in CS(=O)(=O)c1cccc(NO)c1 215, C-H in isobutane, CC(C)C 426
ΔH = 815 - 641 = 174 kJ/mol